Conformers (computed, isolated molecules, atoms numbered as in the SMILES, hydrogens last, ±0.4 kJ/mol):

COc1ccccc1S(=O)(=O)Nc1ncncn1

{"conformer": "1", "shape": "C1-O2-C3-C4 -4°; C7-C8-S9-O10 -8°; C8-S9-N12-C13 54°; S9-N12-C13-N14 11°", "energy_above_the_lowest_kj_per_mol": 0.00}
{"conformer": "2", "shape": "C1-O2-C3-C4 -3°; C7-C8-S9-O10 -9°; C8-S9-N12-C13 52°; S9-N12-C13-N14 14°", "energy_above_the_lowest_kj_per_mol": 0.05}
{"conformer": "3", "shape": "C1-O2-C3-C4 -75°; C7-C8-S9-O10 -5°; C8-S9-N12-C13 57°; S9-N12-C13-N14 8°", "energy_above_the_lowest_kj_per_mol": 5.78}

CO[C@@]1(CO)CC[C@@H](F)[C@]1(C)F

{"conformer": "1", "shape": "C1-O2-C3-C4 -76°; O2-C3-C4-O5 -45°; C3-C4-O5-H18 35°; hydrogen bond O5-H···O2 2.17 Å", "energy_above_the_lowest_kj_per_mol": 0.00}
{"conformer": "2", "shape": "C1-O2-C3-C4 -159°; O2-C3-C4-O5 57°; C3-C4-O5-H18 -51°; hydrogen bond O5-H···O2 2.18 Å", "energy_above_the_lowest_kj_per_mol": 2.40}
{"conformer": "3", "shape": "C1-O2-C3-C4 58°; O2-C3-C4-O5 54°; C3-C4-O5-H18 -38°; hydrogen bond O5-H···O2 2.26 Å", "energy_above_the_lowest_kj_per_mol": 3.92}
{"conformer": "4", "shape": "C1-O2-C3-C4 -159°; O2-C3-C4-O5 169°; C3-C4-O5-H18 74°", "energy_above_the_lowest_kj_per_mol": 7.15}
{"conformer": "5", "shape": "C1-O2-C3-C4 -79°; O2-C3-C4-O5 79°; C3-C4-O5-H18 175°", "energy_above_the_lowest_kj_per_mol": 8.20}

CO[C@@]1(CO)CC[C@H](F)[C@@]1(C)F

{"conformer": "1", "shape": "C1-O2-C3-C4 -153°; O2-C3-C4-O5 63°; C3-C4-O5-H18 -56°", "energy_above_the_lowest_kj_per_mol": 0.00}
{"conformer": "2", "shape": "C1-O2-C3-C4 -73°; O2-C3-C4-O5 -43°; C3-C4-O5-H18 31°; hydrogen bond O5-H···O2 2.13 Å", "energy_above_the_lowest_kj_per_mol": 4.53}
{"conformer": "3", "shape": "C1-O2-C3-C4 42°; O2-C3-C4-O5 -72°; C3-C4-O5-H18 -36°", "energy_above_the_lowest_kj_per_mol": 13.90}
{"conformer": "4", "shape": "C1-O2-C3-C4 38°; O2-C3-C4-O5 58°; C3-C4-O5-H18 178°", "energy_above_the_lowest_kj_per_mol": 14.44}
{"conformer": "5", "shape": "C1-O2-C3-C4 -54°; O2-C3-C4-O5 -49°; C3-C4-O5-H18 -171°", "energy_above_the_lowest_kj_per_mol": 16.88}

CO[C@@]1(CO)CC[C@H](F)[C@]1(C)F

{"conformer": "1", "shape": "C1-O2-C3-C4 58°; O2-C3-C4-O5 54°; C3-C4-O5-H18 -39°; hydrogen bond O5-H···O2 2.23 Å", "energy_above_the_lowest_kj_per_mol": 0.00}
{"conformer": "2", "shape": "C1-O2-C3-C4 -48°; O2-C3-C4-O5 -48°; C3-C4-O5-H18 -171°", "energy_above_the_lowest_kj_per_mol": 0.97}
{"conformer": "3", "shape": "C1-O2-C3-C4 -170°; O2-C3-C4-O5 -52°; C3-C4-O5-H18 52°", "energy_above_the_lowest_kj_per_mol": 5.66}
{"conformer": "4", "shape": "C1-O2-C3-C4 29°; O2-C3-C4-O5 60°; C3-C4-O5-H18 63°", "energy_above_the_lowest_kj_per_mol": 7.76}
{"conformer": "5", "shape": "C1-O2-C3-C4 47°; O2-C3-C4-O5 55°; C3-C4-O5-H18 174°", "energy_above_the_lowest_kj_per_mol": 8.23}

CC(=O)N[C@@H]1N[C@@H](C(C)C)[C@@H](S(N)(=O)=O)C[C@@H]1Br

{"conformer": "1", "shape": "C1-C2-N4-C5 -174°; C2-N4-C5-N6 -63°; N6-C7-C8-C9 -179°; C7-C11-S12-N13 50°; C11-S12-N13-H34 95°; N4 on C5 axial; C8 on C7 equatorial; S12 on C11 axial; Br18 on C17 equatorial; hydrogen bond N6-H···O3 2.19 Å; hydrogen bond N13-H···N6 2.16 Å", "energy_above_the_lowest_kj_per_mol": 0.00}
{"conformer": "2", "shape": "C1-C2-N4-C5 -170°; C2-N4-C5-N6 -63°; N6-C7-C8-C9 33°; C7-C11-S12-N13 60°; C11-S12-N13-H34 -55°; N4 on C5 axial; C8 on C7 equatorial; S12 on C11 axial; Br18 on C17 equatorial; hydrogen bond N6-H···O3 2.19 Å; hydrogen bond N13-H···N6 2.28 Å", "energy_above_the_lowest_kj_per_mol": 9.63}
{"conformer": "3", "shape": "C1-C2-N4-C5 -170°; C2-N4-C5-N6 -64°; N6-C7-C8-C9 -87°; C7-C11-S12-N13 51°; C11-S12-N13-H34 95°; N4 on C5 axial; C8 on C7 equatorial; S12 on C11 axial; Br18 on C17 equatorial; hydrogen bond N6-H···O3 2.20 Å; hydrogen bond N13-H···N6 2.20 Å", "energy_above_the_lowest_kj_per_mol": 9.83}
{"conformer": "4", "shape": "C1-C2-N4-C5 -169°; C2-N4-C5-N6 -63°; N6-C7-C8-C9 -54°; C7-C11-S12-N13 -73°; C11-S12-N13-H34 -120°; N4 on C5 axial; C8 on C7 equatorial; S12 on C11 axial; Br18 on C17 equatorial; hydrogen bond N6-H···O3 2.22 Å", "energy_above_the_lowest_kj_per_mol": 10.89}
{"conformer": "5", "shape": "C1-C2-N4-C5 -172°; C2-N4-C5-N6 -63°; N6-C7-C8-C9 178°; C7-C11-S12-N13 -54°; C11-S12-N13-H34 113°; N4 on C5 axial; C8 on C7 equatorial; S12 on C11 axial; Br18 on C17 equatorial; hydrogen bond N6-H···O3 2.22 Å", "energy_above_the_lowest_kj_per_mol": 11.25}

CC(=O)N[C@@H]1N[C@@H](C(C)C)[C@H](S(N)(=O)=O)C[C@H]1Br

{"conformer": "1", "shape": "C1-C2-N4-C5 -173°; C2-N4-C5-N6 -69°; N6-C7-C8-C9 -172°; C7-C11-S12-N13 -71°; C11-S12-N13-H34 67°; N4 on C5 equatorial; C8 on C7 axial; S12 on C11 axial; Br18 on C17 equatorial; hydrogen bond N6-H···O3 2.25 Å", "energy_above_the_lowest_kj_per_mol": 0.00}
{"conformer": "2", "shape": "C1-C2-N4-C5 178°; C2-N4-C5-N6 64°; N6-C7-C8-C9 -57°; C7-C11-S12-N13 -30°; C11-S12-N13-H34 141°; N4 on C5 equatorial; C8 on C7 axial; S12 on C11 axial; Br18 on C17 equatorial; hydrogen bond N6-H···O3 2.28 Å; hydrogen bond N13-H···O3 2.13 Å", "energy_above_the_lowest_kj_per_mol": 1.74}
{"conformer": "3", "shape": "C1-C2-N4-C5 -180°; C2-N4-C5-N6 -61°; N6-C7-C8-C9 50°; C7-C11-S12-N13 173°; C11-S12-N13-H34 121°; hydrogen bond N6-H···O3 2.24 Å", "energy_above_the_lowest_kj_per_mol": 9.33}
{"conformer": "4", "shape": "C1-C2-N4-C5 176°; C2-N4-C5-N6 60°; N6-C7-C8-C9 -44°; C7-C11-S12-N13 176°; C11-S12-N13-H34 -115°; N4 on C5 equatorial; C8 on C7 axial; S12 on C11 axial; Br18 on C17 equatorial; hydrogen bond N6-H···O3 2.24 Å", "energy_above_the_lowest_kj_per_mol": 10.78}
{"conformer": "5", "shape": "C1-C2-N4-C5 -10°; C2-N4-C5-N6 -81°; N6-C7-C8-C9 175°; C7-C11-S12-N13 68°; C11-S12-N13-H34 110°; N4 on C5 equatorial; C8 on C7 axial; S12 on C11 axial; Br18 on C17 equatorial; hydrogen bond N6-H···O15 2.26 Å", "energy_above_the_lowest_kj_per_mol": 14.58}